**Enthalpies of homolysis, calculated (gas phase, 298.15 K, ±0.5 kcal/mol)**

**NCc1cccc(C2CO2)c1**

| bond | radicals formed | enthalpy of homolysis (kcal/mol) |
| --- | --- | --- |
| C-N | amino radical ([NH2]) + [CH2]c1cccc(C2CO2)c1 | 73.2 |
| C-C | [CH2]N + [c]1cccc(C2CO2)c1 | 95.2 |
| C-C | NCc1c[c]ccc1 + [CH]1CO1 | 109.7 |
| N-H | [NH]Cc1cccc(C2CO2)c1 + hydrogen atom ([H]) | 100.6 |
| C-H | N[CH]c1cccc(C2CO2)c1 + hydrogen atom ([H]) | 80.2 |
| C-H | NCc1[c]ccc(C2CO2)c1 + hydrogen atom ([H]) | 112.8 |
| C-H | NCc1c[c]cc(C2CO2)c1 + hydrogen atom ([H]) | 112.6 |
| C-H | NCc1cc[c]c(C2CO2)c1 + hydrogen atom ([H]) | 113.2 |
| C-H | NCc1cccc([C]2CO2)c1 + hydrogen atom ([H]) | 97.2 |
| C-H | NCc1cccc(C2[CH]O2)c1 + hydrogen atom ([H]) | 103.5 |
| C-H | NCc1[c]c(C2CO2)ccc1 + hydrogen atom ([H]) | 112.9 |

**NCc1cccc(CC(N)=O)c1**

| bond | radicals formed | enthalpy of homolysis (kcal/mol) |
| --- | --- | --- |
| C-N | amino radical ([NH2]) + [CH2]c1cccc(CC(N)=O)c1 | 73.2 |
| C-C | [CH2]N + NC(=O)Cc1c[c]ccc1 | 95.4 |
| C-C | NCc1c[c]ccc1 + [CH2]C(N)=O | 100.1 |
| C-C | [CH2]c1cccc(CN)c1 + N[C]=O | 75.7 |
| C-N | NCc1cccc(C[C]=O)c1 + amino radical ([NH2]) | 99.6 |
| N-H | [NH]Cc1cccc(CC(N)=O)c1 + hydrogen atom ([H]) | 99.9 |
| C-H | N[CH]c1cccc(CC(N)=O)c1 + hydrogen atom ([H]) | 79.8 |
| C-H | NCc1[c]ccc(CC(N)=O)c1 + hydrogen atom ([H]) | 113.0 |
| C-H | NCc1c[c]cc(CC(N)=O)c1 + hydrogen atom ([H]) | 112.5 |
| C-H | NCc1cc[c]c(CC(N)=O)c1 + hydrogen atom ([H]) | 113.0 |
| C-H | NCc1cccc([CH]C(N)=O)c1 + hydrogen atom ([H]) | 85.9 |
| N-H | [NH]C(=O)Cc1cccc(CN)c1 + hydrogen atom ([H]) | 112.9 |
| C-H | NCc1[c]c(CC(N)=O)ccc1 + hydrogen atom ([H]) | 112.7 |

**NCc1cccc(CCO)c1**

| bond | radicals formed | enthalpy of homolysis (kcal/mol) |
| --- | --- | --- |
| C-N | amino radical ([NH2]) + [CH2]c1cccc(CCO)c1 | 73.0 |
| C-C | [CH2]N + OCCc1c[c]ccc1 | 95.0 |
| C-C | NCc1c[c]ccc1 + [CH2]CO | 104.0 |
| C-C | [CH2]c1cccc(CN)c1 + [CH2]O | 75.5 |
| C-O | [CH2]Cc1cccc(CN)c1 + hydroxyl radical ([OH]) | 95.7 |
| N-H | [NH]Cc1cccc(CCO)c1 + hydrogen atom ([H]) | 100.5 |
| C-H | N[CH]c1cccc(CCO)c1 + hydrogen atom ([H]) | 79.7 |
| C-H | NCc1[c]ccc(CCO)c1 + hydrogen atom ([H]) | 112.7 |
| C-H | NCc1c[c]cc(CCO)c1 + hydrogen atom ([H]) | 112.3 |
| C-H | NCc1cc[c]c(CCO)c1 + hydrogen atom ([H]) | 112.7 |
| C-H | NCc1cccc([CH]CO)c1 + hydrogen atom ([H]) | 90.2 |
| C-H | NCc1cccc(C[CH]O)c1 + hydrogen atom ([H]) | 95.3 |
| O-H | NCc1cccc(CC[O])c1 + hydrogen atom ([H]) | 105.8 |
| C-H | NCc1[c]c(CCO)ccc1 + hydrogen atom ([H]) | 112.3 |

**NCc1cccc(CN)c1**

| bond | radicals formed | enthalpy of homolysis (kcal/mol) |
| --- | --- | --- |
| C-N | amino radical ([NH2]) + [CH2]c1cccc(CN)c1 | 72.9 |
| C-C | [CH2]N + NCc1c[c]ccc1 | 94.9 |
| N-H | [NH]Cc1cccc(CN)c1 + hydrogen atom ([H]) | 100.5 |
| C-H | N[CH]c1cccc(CN)c1 + hydrogen atom ([H]) | 80.0 |
| C-H | NCc1[c]ccc(CN)c1 + hydrogen atom ([H]) | 112.7 |
| C-H | NCc1c[c]cc(CN)c1 + hydrogen atom ([H]) | 112.2 |
| C-H | NCc1[c]c(CN)ccc1 + hydrogen atom ([H]) | 112.2 |

**Nc1ccc(-c2cccc(CCO)c2)cc1**

| bond | radicals formed | enthalpy of homolysis (kcal/mol) |
| --- | --- | --- |
| C-N | amino radical ([NH2]) + OCCc1cccc(-c2cc[c]cc2)c1 | 104.5 |
| C-C | Nc1cc[c]cc1 + OCCc1c[c]ccc1 | 119.2 |
| C-C | Nc1ccc(-c2c[c]ccc2)cc1 + [CH2]CO | 104.2 |
| C-C | [CH2]c1cccc(-c2ccc(N)cc2)c1 + [CH2]O | 75.9 |
| C-O | [CH2]Cc1cccc(-c2ccc(N)cc2)c1 + hydroxyl radical ([OH]) | 95.9 |
| N-H | [NH]c1ccc(-c2cccc(CCO)c2)cc1 + hydrogen atom ([H]) | 89.9 |
| C-H | Nc1[c]cc(-c2cccc(CCO)c2)cc1 + hydrogen atom ([H]) | 113.2 |
| C-H | Nc1c[c]c(-c2cccc(CCO)c2)cc1 + hydrogen atom ([H]) | 112.4 |
| C-H | Nc1ccc(-c2[c]ccc(CCO)c2)cc1 + hydrogen atom ([H]) | 112.6 |
| C-H | Nc1ccc(-c2c[c]cc(CCO)c2)cc1 + hydrogen atom ([H]) | 112.4 |
| C-H | Nc1ccc(-c2cc[c]c(CCO)c2)cc1 + hydrogen atom ([H]) | 112.9 |
| C-H | Nc1ccc(-c2cccc([CH]CO)c2)cc1 + hydrogen atom ([H]) | 90.3 |
| C-H | Nc1ccc(-c2cccc(C[CH]O)c2)cc1 + hydrogen atom ([H]) | 95.3 |
| O-H | Nc1ccc(-c2cccc(CC[O])c2)cc1 + hydrogen atom ([H]) | 106.1 |
| C-H | Nc1ccc(-c2[c]c(CCO)ccc2)cc1 + hydrogen atom ([H]) | 112.4 |

**Nc1ccc(Cc2cccc(CCO)c2)cc1**

| bond | radicals formed | enthalpy of homolysis (kcal/mol) |
| --- | --- | --- |
| C-N | amino radical ([NH2]) + OCCc1cccc(Cc2cc[c]cc2)c1 | 104.2 |
| C-C | Nc1cc[c]cc1 + [CH2]c1cccc(CCO)c1 | 91.8 |
| C-C | [CH2]c1ccc(N)cc1 + OCCc1c[c]ccc1 | 90.2 |
| C-C | Nc1ccc(Cc2c[c]ccc2)cc1 + [CH2]CO | 104.5 |
| C-C | [CH2]c1cccc(Cc2ccc(N)cc2)c1 + [CH2]O | 76.3 |
| C-O | [CH2]Cc1cccc(Cc2ccc(N)cc2)c1 + hydroxyl radical ([OH]) | 96.2 |
| N-H | [NH]c1ccc(Cc2cccc(CCO)c2)cc1 + hydrogen atom ([H]) | 90.4 |
| C-H | Nc1[c]cc(Cc2cccc(CCO)c2)cc1 + hydrogen atom ([H]) | 113.0 |
| C-H | Nc1c[c]c(Cc2cccc(CCO)c2)cc1 + hydrogen atom ([H]) | 112.4 |
| C-H | Nc1ccc([CH]c2cccc(CCO)c2)cc1 + hydrogen atom ([H]) | 82.5 |
| C-H | Nc1ccc(Cc2[c]ccc(CCO)c2)cc1 + hydrogen atom ([H]) | 112.9 |
| C-H | Nc1ccc(Cc2c[c]cc(CCO)c2)cc1 + hydrogen atom ([H]) | 112.3 |
| C-H | Nc1ccc(Cc2cc[c]c(CCO)c2)cc1 + hydrogen atom ([H]) | 112.8 |
| C-H | Nc1ccc(Cc2cccc([CH]CO)c2)cc1 + hydrogen atom ([H]) | 91.5 |
| C-H | Nc1ccc(Cc2cccc(C[CH]O)c2)cc1 + hydrogen atom ([H]) | 95.2 |
| O-H | Nc1ccc(Cc2cccc(CC[O])c2)cc1 + hydrogen atom ([H]) | 106.3 |
| C-H | Nc1ccc(Cc2[c]c(CCO)ccc2)cc1 + hydrogen atom ([H]) | 111.8 |

**Nc1cccc(CCC(=O)O)c1**

| bond | radicals formed | enthalpy of homolysis (kcal/mol) |
| --- | --- | --- |
| C-N | amino radical ([NH2]) + O=C(O)CCc1c[c]ccc1 | 104.1 |
| C-C | Nc1c[c]ccc1 + [CH2]CC(=O)O | 103.0 |
| C-C | [CH2]c1cccc(N)c1 + [CH2]C(=O)O | 74.5 |
| C-C | [CH2]Cc1cccc(N)c1 + O=[C]O | 93.8 |
| C-O | Nc1cccc(CC[C]=O)c1 + hydroxyl radical ([OH]) | 109.3 |
| N-H | [NH]c1cccc(CCC(=O)O)c1 + hydrogen atom ([H]) | 90.9 |
| C-H | Nc1[c]ccc(CCC(=O)O)c1 + hydrogen atom ([H]) | 113.4 |
| C-H | Nc1c[c]cc(CCC(=O)O)c1 + hydrogen atom ([H]) | 112.3 |
| C-H | Nc1cc[c]c(CCC(=O)O)c1 + hydrogen atom ([H]) | 113.3 |
| C-H | Nc1cccc([CH]CC(=O)O)c1 + hydrogen atom ([H]) | 88.6 |
| C-H | Nc1cccc(C[CH]C(=O)O)c1 + hydrogen atom ([H]) | 93.9 |
| O-H | Nc1cccc(CCC([O])=O)c1 + hydrogen atom ([H]) | 109.6 |
| C-H | Nc1[c]c(CCC(=O)O)ccc1 + hydrogen atom ([H]) | 113.3 |

**Nc1cccc(CCF)c1**

| bond | radicals formed | enthalpy of homolysis (kcal/mol) |
| --- | --- | --- |
| C-N | amino radical ([NH2]) + FCCc1c[c]ccc1 | 104.3 |
| C-C | Nc1c[c]ccc1 + [CH2]CF | 103.6 |
| C-C | [CH2]c1cccc(N)c1 + [CH2]F | 80.2 |
| C-F | [CH2]Cc1cccc(N)c1 + fluorine atom ([F]) | 113.6 |
| N-H | [NH]c1cccc(CCF)c1 + hydrogen atom ([H]) | 91.3 |
| C-H | Nc1[c]ccc(CCF)c1 + hydrogen atom ([H]) | 113.5 |
| C-H | Nc1c[c]cc(CCF)c1 + hydrogen atom ([H]) | 112.5 |
| C-H | Nc1cc[c]c(CCF)c1 + hydrogen atom ([H]) | 113.8 |
| C-H | Nc1cccc([CH]CF)c1 + hydrogen atom ([H]) | 89.8 |
| C-H | Nc1cccc(C[CH]F)c1 + hydrogen atom ([H]) | 100.0 |
| C-H | Nc1[c]c(CCF)ccc1 + hydrogen atom ([H]) | 113.3 |